Computed electron affinities of radicals (isolated molecules, 298.15 K, ±0.02 eV):

radical                      anion                         electron affinity (eV)
COc1ccc(C(=CCC[O])C2CC2)cc1  COc1ccc(C(=CCC[O-])C2CC2)cc1  2.244
[NH]C(N)C(=O)NCC1CC1         [NH-]C(N)C(=O)NCC1CC1         1.693
N[C](N)C(=O)NCC1CC1          N[C-](N)C(=O)NCC1CC1          0.775
NC(N)C(=O)[N]CC1CC1          NC(N)C(=O)[N-]CC1CC1          3.001